Bond lengths and angles (computed, gas phase, atoms numbered as in the SMILES, hydrogens last)

CCCC=C=COC(C)=O

bond: length (Å)
C1-C2: 1.522
C2-C3: 1.530
C3-C4: 1.503
C4=C5: 1.308
C5=C6: 1.306
C6-O7: 1.393
O7-C8: 1.358
C8-C9: 1.497
C8=O10: 1.200

angle: value (degrees)
C1-C2-C3: 112.6
C2-C3-C4: 112.1
C3-C4-C5: 124.6
C4-C5-C6: 178.2
C5-C6-O7: 119.6
C6-O7-C8: 116.3
O7-C8-C9: 110.1
O7-C8-O10: 123.9
C9-C8-O10: 126.0

c1cnnc(NCCOc2cnns2)c1

bond: length (Å)
C1:C2: 1.403
C2:N3: 1.320
N3:N4: 1.339
N4:C5: 1.331
C5-N6: 1.374
N6-C7: 1.447
C7-C8: 1.519
C8-O9: 1.436
O9-C10: 1.336
C10:C11: 1.374
C11:N12: 1.357
N12:N13: 1.285
N13:S14: 1.702
C5:C15: 1.409
C15:C1: 1.365
S14:C10: 1.712

angle: value (degrees)
C2-C1-C15: 117.7
C1-C2-N3: 123.2
C2-N3-N4: 119.6
N3-N4-C5: 119.7
N4-C5-N6: 116.7
N4-C5-C15: 123.0
N6-C5-C15: 120.3
C5-N6-C7: 121.0
N6-C7-C8: 114.0
C7-C8-O9: 110.1
C8-O9-C10: 117.7
O9-C10-C11: 124.2
O9-C10-S14: 128.1
C11-C10-S14: 107.7

NCCCN=O

bond: length (Å)
N1-C2: 1.462
C2-C3: 1.523
C3-C4: 1.527
C4-N5: 1.478
N5=O6: 1.211

angle: value (degrees)
N1-C2-C3: 110.8
C2-C3-C4: 113.1
C3-C4-N5: 108.2
C4-N5-O6: 113.1

CN[C@@H]1C[C@@](OC)(OC(=O)c2nnon2)CS1

bond: length (Å)
C1-N2: 1.456
N2-C3: 1.439
C3-C4: 1.519
C4-C5: 1.520
C5-O6: 1.388
O6-C7: 1.427
C5-O8: 1.457
O8-C9: 1.335
C9=O10: 1.196
C9-C11: 1.490
C11:N12: 1.380
N12:N13: 1.249
N13:O14: 1.412
O14:N15: 1.343
C5-C16: 1.525
C16-S17: 1.823
S17-C3: 1.858
N15:C11: 1.300

angle: value (degrees)
C1-N2-C3: 112.7
N2-C3-C4: 112.7
N2-C3-S17: 115.2
C4-C3-S17: 103.6
C3-C4-C5: 107.0
C4-C5-O6: 114.5
C4-C5-O8: 104.9
C4-C5-C16: 107.5
O6-C5-O8: 109.6
O6-C5-C16: 107.6
O8-C5-C16: 112.8
C5-O6-C7: 116.1
C5-O8-C9: 118.2
O8-C9-O10: 127.8

CN[C@@H]1C[C@](OC)(OC(=O)c2nnon2)CS1

bond: length (Å)
C1-N2: 1.453
N2-C3: 1.432
C3-C4: 1.526
C4-C5: 1.522
C5-O6: 1.376
O6-C7: 1.423
C5-O8: 1.466
O8-C9: 1.334
C9=O10: 1.196
C9-C11: 1.492
C11:N12: 1.379
N12:N13: 1.249
N13:O14: 1.410
O14:N15: 1.344
C5-C16: 1.518
C16-S17: 1.812
S17-C3: 1.878
N15:C11: 1.300

angle: value (degrees)
C1-N2-C3: 113.2
N2-C3-C4: 112.5
N2-C3-S17: 115.0
C4-C3-S17: 104.8
C3-C4-C5: 108.7
C4-C5-O6: 116.2
C4-C5-O8: 103.1
C4-C5-C16: 106.3
O6-C5-O8: 110.7
O6-C5-C16: 109.1
O8-C5-C16: 111.2
C5-O6-C7: 115.6
C5-O8-C9: 120.3
O8-C9-O10: 128.5

NC(=O)c1cc(C#C[C@@H]2CC[C@H]2OC(F)(F)F)c2[nH]nnc2c1

bond: length (Å)
N1-C2: 1.365
C2=O3: 1.216
C2-C4: 1.497
C4:C5: 1.415
C5:C6: 1.384
C6-C7: 1.425
C7#C8: 1.209
C8-C9: 1.449
C9-C10: 1.554
C10-C11: 1.546
C11-C12: 1.524
C12-O13: 1.429
O13-C14: 1.336
C14-F15: 1.336
C14-F16: 1.317
C14-F17: 1.349
C6:C18: 1.407
C18:N19: 1.351
N19:N20: 1.355
N20:N21: 1.290
N21:C22: 1.378
C22:C23: 1.399
C23:C4: 1.384
C12-C9: 1.545
C22:C18: 1.393

angle: value (degrees)
N1-C2-O3: 122.1
N1-C2-C4: 116.2
O3-C2-C4: 121.7
C2-C4-C5: 116.1
C2-C4-C23: 122.4
C5-C4-C23: 121.4
C4-C5-C6: 122.1
C5-C6-C7: 124.5
C5-C6-C18: 115.7
C7-C6-C18: 119.8
C6-C7-C8: 173.9
C7-C8-C9: 177.1
C8-C9-C10: 120.1
C8-C9-C12: 118.3